Calculated deprotonation enthalpies (isolated molecules, 298.15 K, machine-learned potential, ±0.03 eV)

O=C(CC(=O)c1ccco1)c1ccc(Cl)cc1

{"ion_formed": "O=C([CH-]C(=O)c1ccco1)c1ccc(Cl)cc1", "atom": "C", "deprotonation_enthalpy_ev": 14.486}

O=C(CC(=O)c1cccs1)B(O)O

{"ion_formed": "O=C(CC(=O)c1cccs1)B([O-])O", "atom": "O", "deprotonation_enthalpy_ev": 14.715}

O=C(CC(=O)c1ccncc1)Oc1ccccc1

{"ion_formed": "O=C([CH-]C(=O)c1ccncc1)Oc1ccccc1", "atom": "C", "deprotonation_enthalpy_ev": 14.357}